Calculated geometry and vibrations of O=C1C=CC[C@@H]([N+](=O)[O-])C1, C6H7NO3 (isolated molecules, Å, at the energy minimum)

Harmonic vibrations (cm^-1): 24, 99, 118, 187, 300, 309, 343, 455, 467, 531, 610, 670, 718, 758, 775, 858, 908, 935, 978, 992, 1011, 1068, 1125, 1159, 1196, 1261, 1280, 1293, 1328, 1383, 1388, 1411, 1419, 1472, 1492, 1616, 1669, 1752, 3045, 3054, 3094, 3120, 3132, 3176, 3207
Zero-point energy: 3.545 eV
Entropy at 298.15 K (vibrations below 60 cm^-1 counted as 60): 386.7 J/(mol K)
Rotational constants (GHz): 2.607, 0.920, 0.773

17
C6H7NO3
O 0.9559 -2.7714 -0.7211
C 0.5345 -1.6364 -0.6461
C 0.5351 -0.7250 -1.8053
C 0.1071 0.5399 -1.7061
C -0.3657 1.1550 -0.4229
C 0.1951 0.3918 0.7645
N -0.4427 0.9071 2.0247
O -1.6487 0.7549 2.1411
O 0.2847 1.4469 2.8426
C -0.0644 -1.0976 0.6390
H 0.8825 -1.1387 -2.7413
H 0.0887 1.1685 -2.5871
H -0.0632 2.2011 -0.3759
H -1.4574 1.1318 -0.3786
H 1.2549 0.5975 0.8914
H -1.1430 -1.2680 0.6047
H 0.3465 -1.6574 1.4764